# Heats of reaction (calculated, gas phase, 298.15 K, ±3 kJ/mol)

reaction: ΔH (kJ/mol), ΔG (kJ/mol)
CSc1cccc(C(=O)CBr)c1 + O -> CSc1cccc(C(O)(O)CBr)c1: -26, 23